Calculated proton affinities (gas phase, 298.15 K, ±0.02 eV)

C1CC2CCC2CCN1

| ion formed | atom | proton affinity (eV) |
| --- | --- | --- |
| C1CC2CCC2CC[NH2+]1 | N | 9.956 |

C1CC2CCC2CCO1

| ion formed | atom | proton affinity (eV) |
| --- | --- | --- |
| C1CC2CCC2CC[OH+]1 | O | 8.686 |